## Geometry, calculated (gas phase, Å, at the energy minimum)

### CS(=O)(=O)[SiH2]CB(O)O, C2H9BO4SSi

Rotational constants (GHz): 2.285, 0.695, 0.624

18
C2H9BO4SSi
H 3.8407 1.2694 1.1593
H -2.5817 1.3788 -1.1958
Si 0.2281 -0.5202 -1.0940
O 1.5071 1.2142 1.5993
S -1.5561 -0.2364 0.1897
C -2.8779 0.4157 -0.7893
C 1.5403 -0.9359 0.1358
O 3.5371 0.4858 0.6954
H 1.0636 -1.5934 0.8707
H 0.4097 0.7522 -1.8160
O -1.2196 0.7910 1.1655
H -3.1208 -0.2979 -1.5722
O -1.9647 -1.5334 0.6740
H 0.5474 1.0810 1.6198
H 2.3142 -1.5195 -0.3657
B 2.1933 0.3148 0.8564
H -3.7171 0.5296 -0.1051
H -0.1437 -1.5958 -2.0277

### CS(=O)(=O)[SiH2]CC#N, C3H7NO2SSi

Rotational constants (GHz): 2.327, 1.068, 0.907

15
C3H7NO2SSi
H -0.3717 -2.3979 0.6403
C 1.1053 1.4847 -0.7288
H 1.9775 2.1347 -0.6521
H 0.2683 2.0693 -1.1121
H 1.6539 -0.0963 1.4951
H -1.9613 -2.2369 -0.1618
C 1.3889 0.3867 -1.6381
S -1.2861 -0.2266 0.7401
O -1.8012 -0.4824 2.0626
N 1.5877 -0.5393 -2.3029
H -0.4890 -1.6367 -0.9869
C -0.9767 -1.7906 -0.0274
H 0.3157 1.9268 1.8893
Si 0.6367 0.8274 0.9718
O -2.0481 0.5770 -0.1890

### CS(=O)(=O)[SiH2]CCC(=O)O, C4H10O4SSi

Rotational constants (GHz): 1.467, 0.763, 0.627

20
C4H10O4SSi
C -0.9317 -1.6169 -0.6011
Si -0.6154 1.1682 -1.2680
C -1.6526 -0.2716 -0.6913
H -2.4699 -0.3420 -1.4141
C 1.2046 1.7123 1.3694
O -0.3548 -1.0786 1.6780
S 1.3819 1.2374 -0.3261
H 0.7688 2.7072 1.4088
H -1.6421 -2.4417 -0.6838
C -0.2289 -1.7965 0.7165
O 2.1240 2.2834 -0.9898
H -0.1952 -1.7634 -1.3907
O 0.5306 -2.8985 0.7238
H 2.2191 1.7285 1.7656
H 0.9559 -2.9370 1.5893
H 0.5985 0.9720 1.8845
O 1.8922 -0.1187 -0.3531
H -2.1045 -0.0350 0.2722
H -0.2149 1.0255 -2.6771
H -1.2658 2.4654 -1.0126

### CS(=O)(=O)[SiH2]CCO, C3H10O3SSi

Rotational constants (GHz): 2.284, 1.082, 0.962

18
C3H10O3SSi
C -1.2688 2.5659 0.0222
C 0.6122 -1.7305 0.7760
H -1.9803 -0.9264 -0.0608
O 0.5331 -1.7103 -1.6564
H 0.1998 -2.7294 0.9410
H 2.0399 -2.5778 -0.6044
S -0.0176 1.3212 -0.1242
H 0.4402 -0.7977 -1.9572
H -0.8481 3.4567 -0.4418
H -1.2662 -0.1382 2.1080
Si -0.8228 -0.5476 0.7626
O 0.1963 1.1174 -1.5475
H 2.0439 -0.8159 -0.5561
O 1.1052 1.7256 0.6913
H -2.1569 2.2417 -0.5140
H 1.2608 -1.4982 1.6228
H -1.4724 2.7415 1.0749
C 1.4017 -1.6982 -0.5363